Enthalpies of homolysis (calculated, isolated molecules, 298.15 K, ±0.5 kcal/mol)

CCC(C)CC#N

bond: radicals formed; enthalpy of homolysis (kcal/mol)
C-C: [CH3] + [CH2]C(C)CC#N; 89.9
C-C: [CH2]C + C[CH]CC#N; 89.0
C-C: CC[CH]CC#N + [CH3]; 90.0
C-C: C[CH]CC + [CH2]C#N; 82.6
C-C: [CH2]C(C)CC + [C]#N; 122.3
C-H: [CH2]CC(C)CC#N + [H]; 101.0
C-H: C[CH]C(C)CC#N + [H]; 99.2
C-H: CC[C](C)CC#N + [H]; 98.4
C-H: [CH2]C(CC)CC#N + [H]; 102.4
C-H: CCC(C)[CH]C#N + [H]; 93.3

CCC(C)CC(=O)O

C-C: [CH3] + [CH2]C(C)CC(=O)O; 89.5
C-C: [CH2]C + C[CH]CC(=O)O; 87.2
C-C: CC[CH]CC(=O)O + [CH3]; 88.4
C-C: C[CH]CC + [CH2]C(=O)O; 84.4
C-C: [CH2]C(C)CC + O=[C]O; 93.3
C-O: CCC(C)C[C]=O + [OH]; 109.4
C-H: [CH2]CC(C)CC(=O)O + [H]; 100.7
C-H: C[CH]C(C)CC(=O)O + [H]; 98.9
C-H: CC[C](C)CC(=O)O + [H]; 97.5
C-H: [CH2]C(CC)CC(=O)O + [H]; 101.7
C-H: CCC(C)[CH]C(=O)O + [H]; 94.2
O-H: CCC(C)CC([O])=O + [H]; 109.3

CCC(C)CC(C)=O

C-C: [CH3] + [CH2]C(C)CC(C)=O; 89.1
C-C: [CH2]C + C[CH]CC(C)=O; 87.0
C-C: CC[CH]CC(C)=O + [CH3]; 88.6
C-C: C[CH]CC + [CH2]C(C)=O; 82.2
C-C: [CH2]C(C)CC + C[C]=O; 83.8
C-C: CCC(C)C[C]=O + [CH3]; 84.3
C-H: [CH2]CC(C)CC(C)=O + [H]; 100.6
C-H: C[CH]C(C)CC(C)=O + [H]; 98.7
C-H: CC[C](C)CC(C)=O + [H]; 96.9
C-H: [CH2]C(CC)CC(C)=O + [H]; 101.5
C-H: CCC(C)[CH]C(C)=O + [H]; 92.0
C-H: [CH2]C(=O)CC(C)CC + [H]; 96.4